# Computed heats of reaction (isolated molecules, 298.15 K, ±3 kJ/mol)

reaction                                                                                                    ΔH (kJ/mol)  Gibbs energy of reaction (kJ/mol)  log10 K
FC1CN(F)CC(Cl)O1 + hydrogen chloride (Cl) -> FC1CN(F)CCO1 + chlorine (ClCl)                                 118          116                                -20.3
CCc1cc(Br)c([N+](=O)[O-])c(NC(C)=O)c1 + water (O) -> CCc1cc(Br)cc(NC(C)=O)c1 + nitric acid (O[N+](=O)[O-])  101          94                                 -16.4
Nc1onc(C(F)(F)F)c1Cl + hydrogen chloride (Cl) -> Nc1cc(C(F)(F)F)no1 + chlorine (ClCl)                       101          99                                 -17.4
O=C(C=CC[SiH3])OCCl + hydrogen chloride (Cl) -> COC(=O)C=CC[SiH3] + chlorine (ClCl)                         112          110                                -19.3
C[N+]([O-])=CCCCCl -> C=CCC=[N+](C)[O-] + hydrogen chloride (Cl)                                            67           21                                 -3.6
CN(C)C1CCN(C(C)(C)CCl)C1 + hydrogen chloride (Cl) -> CN(C)C1CCN(C(C)(C)C)C1 + chlorine (ClCl)               117          113                                -19.8